Reaction energies (computed, isolated molecules, 298.15 K, from a machine-learned potential, ±2 kJ/mol):

{"reaction": "O=C=NC=CCl + nitrogen (N#N) ⇌ [N-]=[N+]=NC(=O)C=CCl", "heat_of_reaction_kj_per_mol": 228.2, "gibbs_energy_of_reaction_kj_per_mol": 274.0}